Vibrations (computed, isolated molecules, harmonic):

**NC[C@H]1C[C@H]2C[C@H](C[C@@H](C(N)=O)c3cnccn3)O[C@@H]2[C@H](Br)NN1, C15H23BrN6O2**

Vibrational wavenumbers, cm⁻¹: 15, 22, 49, 56, 61, 69, 77, 95, 99, 120, 150, 178, 191, 198, 208, 241, 256, 260, 291, 299, 307, 350, 373, 376, 406, 411, 455, 482, 496, 507, 530, 538, 551, 578, 613, 620, 639, 654, 665, 686, 702, 721, 746, 775, 823, 825, 830, 843, 867, 871, 895, 925, 936, 950, 956, 975, 986, 991, 1013, 1035, 1040, 1062, 1079, 1084, 1090, 1101, 1108, 1118, 1132, 1140, 1148, 1170, 1184, 1186, 1191, 1203, 1222, 1233, 1242, 1250, 1255, 1258, 1282, 1305, 1322, 1325, 1330, 1333, 1340, 1354, 1361, 1364, 1382, 1395, 1396, 1408, 1414, 1416, 1425, 1440, 1494, 1496, 1502, 1507, 1509, 1513, 1549, 1578, 1626, 1632, 1661, 1763, 2930, 2990, 2999, 3013, 3019, 3041, 3053, 3066, 3074, 3075, 3085, 3104, 3112, 3128, 3176, 3194, 3219, 3509, 3523, 3535, 3560, 3596, 3690
Zero-point energy: 248.0 kcal/mol
Entropy at 298.15 K (vibrations below 60 cm^-1 counted as 60): 660.0 J/(mol K)
Rotational constants (GHz): 0.334, 0.143, 0.116

**NC[C@H]1C[C@H]2C[C@H](C[C@@H](C(N)=O)c3cnccn3)O[C@@H]2[C@@H](Br)NN1, C15H23BrN6O2**

Vibrational wavenumbers, cm⁻¹: 21, 27, 35, 44, 50, 57, 81, 82, 118, 121, 133, 146, 188, 197, 210, 230, 244, 272, 282, 306, 332, 337, 357, 382, 390, 398, 413, 447, 449, 478, 498, 541, 551, 572, 600, 606, 629, 640, 651, 680, 726, 748, 765, 782, 810, 822, 843, 854, 864, 882, 894, 901, 929, 938, 960, 990, 997, 1020, 1029, 1033, 1047, 1064, 1074, 1080, 1090, 1094, 1108, 1118, 1138, 1145, 1152, 1166, 1172, 1182, 1192, 1204, 1216, 1234, 1243, 1258, 1263, 1268, 1272, 1307, 1323, 1328, 1332, 1348, 1349, 1360, 1366, 1371, 1388, 1393, 1396, 1407, 1413, 1416, 1420, 1438, 1482, 1483, 1484, 1504, 1506, 1508, 1514, 1574, 1623, 1632, 1671, 1773, 2992, 2998, 3020, 3027, 3041, 3049, 3054, 3061, 3064, 3068, 3085, 3103, 3111, 3149, 3179, 3196, 3201, 3430, 3497, 3548, 3580, 3580, 3718
Zero-point energy: 247.6 kcal/mol
Entropy at 298.15 K (vibrations below 60 cm^-1 counted as 60): 667.1 J/(mol K)
Rotational constants (GHz): 0.276, 0.139, 0.123

**NC[C@H]1C[C@H]2C[C@@H](C[C@H](C(N)=O)c3cnccn3)O[C@H]2[C@H](Br)NN1, C15H23BrN6O2**

Vibrational wavenumbers, cm⁻¹: 11, 16, 25, 30, 34, 44, 56, 91, 109, 125, 136, 148, 170, 178, 197, 205, 214, 257, 280, 300, 332, 344, 360, 361, 389, 418, 422, 444, 456, 463, 471, 534, 579, 594, 617, 619, 628, 650, 665, 691, 711, 754, 771, 780, 803, 819, 834, 852, 865, 886, 908, 928, 936, 946, 962, 968, 991, 996, 1025, 1028, 1040, 1048, 1074, 1082, 1089, 1100, 1106, 1115, 1129, 1133, 1155, 1164, 1175, 1176, 1193, 1200, 1210, 1236, 1250, 1256, 1264, 1275, 1287, 1307, 1320, 1325, 1336, 1343, 1349, 1356, 1371, 1375, 1381, 1387, 1390, 1406, 1418, 1422, 1423, 1445, 1480, 1494, 1495, 1502, 1510, 1512, 1514, 1578, 1620, 1626, 1661, 1757, 2990, 3007, 3012, 3018, 3035, 3040, 3065, 3074, 3076, 3088, 3111, 3112, 3115, 3138, 3179, 3189, 3197, 3471, 3507, 3551, 3576, 3594, 3715
Zero-point energy: 247.5 kcal/mol
Entropy at 298.15 K (vibrations below 60 cm^-1 counted as 60): 674.7 J/(mol K)
Rotational constants (GHz): 0.290, 0.108, 0.096

**NC[C@H]1C[C@@H]2C[C@H](C[C@H](C(N)=O)c3cnccn3)O[C@H]2[C@@H](Br)NN1, C15H23BrN6O2**

Vibrational wavenumbers, cm⁻¹: 13, 21, 28, 41, 47, 59, 78, 102, 103, 127, 137, 159, 166, 200, 205, 224, 234, 275, 282, 303, 337, 351, 362, 372, 389, 411, 425, 448, 464, 483, 519, 533, 537, 566, 594, 615, 628, 666, 681, 686, 698, 770, 781, 785, 804, 826, 843, 859, 870, 882, 903, 925, 936, 950, 959, 989, 997, 1011, 1028, 1040, 1042, 1072, 1082, 1083, 1094, 1109, 1112, 1120, 1134, 1151, 1162, 1164, 1177, 1183, 1192, 1204, 1226, 1241, 1245, 1251, 1258, 1264, 1281, 1291, 1321, 1329, 1332, 1336, 1357, 1359, 1366, 1377, 1378, 1383, 1391, 1402, 1419, 1434, 1435, 1443, 1473, 1489, 1492, 1498, 1511, 1513, 1521, 1579, 1624, 1628, 1646, 1761, 2950, 2990, 2993, 3020, 3034, 3041, 3049, 3065, 3068, 3080, 3091, 3099, 3114, 3135, 3177, 3178, 3196, 3436, 3509, 3535, 3575, 3598, 3702
Zero-point energy: 247.7 kcal/mol
Entropy at 298.15 K (vibrations below 60 cm^-1 counted as 60): 666.2 J/(mol K)
Rotational constants (GHz): 0.344, 0.113, 0.104

**CC(=O)[C@H]1CC[C@H](NS(=O)(=O)[C@@H]2CCCCN2)C1, C12H22N2O3S**

Vibrational wavenumbers, cm⁻¹: 18, 26, 43, 66, 68, 105, 110, 134, 136, 167, 208, 243, 245, 263, 286, 308, 335, 364, 374, 433, 448, 452, 485, 515, 540, 555, 573, 592, 644, 653, 695, 774, 785, 827, 845, 854, 874, 903, 912, 913, 930, 932, 941, 958, 983, 989, 1014, 1024, 1030, 1066, 1074, 1085, 1096, 1109, 1143, 1151, 1172, 1185, 1188, 1200, 1213, 1240, 1243, 1261, 1265, 1295, 1309, 1319, 1327, 1336, 1349, 1355, 1366, 1369, 1378, 1381, 1389, 1392, 1396, 1402, 1468, 1473, 1481, 1482, 1486, 1491, 1494, 1496, 1501, 1508, 1511, 1772, 3021, 3023, 3028, 3031, 3042, 3044, 3051, 3058, 3063, 3067, 3081, 3088, 3095, 3101, 3109, 3111, 3112, 3122, 3131, 3164, 3482, 3556
Zero-point energy: 217.8 kcal/mol
Entropy at 298.15 K (vibrations below 60 cm^-1 counted as 60): 574.7 J/(mol K)
Rotational constants (GHz): 0.623, 0.220, 0.183

**CC(=O)[C@H]1CC[C@@H](NS(=O)(=O)[C@H]2CCCCN2)C1, C12H22N2O3S**

Vibrational wavenumbers, cm⁻¹: 16, 27, 31, 45, 63, 107, 120, 130, 154, 170, 219, 235, 257, 266, 273, 290, 351, 360, 377, 399, 442, 456, 478, 496, 537, 558, 568, 600, 627, 658, 677, 723, 754, 760, 839, 841, 848, 901, 906, 916, 925, 928, 944, 958, 961, 1000, 1020, 1033, 1063, 1079, 1080, 1100, 1123, 1128, 1139, 1171, 1173, 1175, 1195, 1198, 1221, 1225, 1236, 1276, 1287, 1299, 1315, 1321, 1322, 1340, 1342, 1347, 1359, 1371, 1380, 1387, 1392, 1399, 1404, 1418, 1464, 1473, 1482, 1486, 1489, 1492, 1498, 1502, 1510, 1511, 1522, 1770, 3019, 3035, 3037, 3041, 3043, 3051, 3051, 3052, 3057, 3063, 3074, 3088, 3091, 3100, 3101, 3110, 3113, 3118, 3132, 3165, 3543, 3552
Zero-point energy: 217.8 kcal/mol
Entropy at 298.15 K (vibrations below 60 cm^-1 counted as 60): 575.4 J/(mol K)
Rotational constants (GHz): 1.060, 0.166, 0.158